Proton affinities (calculated, gas phase, 298.15 K, ±0.03 eV)

COc1ccc(CCO[N+](=O)[O-])cc1

| ion formed | atom | proton affinity (eV) |
| --- | --- | --- |
| C[OH+]c1ccc(CCO[N+](=O)[O-])cc1 | O | 8.166 |

CC(=O)NCOC(=O)c1cccc(CN)c1

| ion formed | atom | proton affinity (eV) |
| --- | --- | --- |
| CC(=[OH+])NCOC(=O)c1cccc(CN)c1 | O | 9.611 |
| CC(=O)NCOC(=[OH+])c1cccc(CN)c1 | O | 9.548 |
| CC(=O)NCOC(=O)c1cccc(C[NH3+])c1 | N | 9.512 |